Computed electron affinities of radicals (gas phase, 298.15 K, from a machine-learned potential, ±2 kJ/mol)

radical: anion | electron affinity (kJ/mol)
CCc1cc([NH])ccn1: CCc1cc([NH-])ccn1 | 216.5
[CH2]C(=O)Oc1ccnc(CC)c1: [CH2-]C(=O)Oc1ccnc(CC)c1 | 236.7